Relaxed molecules: calculated positions (Å); atoms in no particular order

{"atoms": ["H", "H", "H", "O", "C", "F", "C", "O", "O", "F", "O", "H", "C", "N", "C", "F"],
 "positions": [[1.989, 2.009, 0.281], [-3.933, -0.12, -1.293], [-1.896, -1.856, -1.158], [-0.523, 0.078, -0.174], [-2.484, -1.143, -0.577], [3.96, 0.361, 0.064], [3.146, -0.055, 1.026], [1.846, -0.064, 0.612], [-3.786, -1.048, -1.079], [3.319, 0.746, 2.072], [-2.318, 1.205, -1.013], [-2.485, -1.483, 0.46], [1.345, 1.144, 0.23], [0.158, 1.308, -0.181], [-1.801, 0.201, -0.63], [3.46, -1.283, 1.362]]}

Bonds of each atom but hydrogen, with their lengths:
O4: N14 1.406, C15 1.362
C5: H3 1.092, O9 1.399, H12 1.091, C15 1.509
F6: C7 1.327
C7: F6 1.327, O8 1.364, F10 1.329, F16 1.311
O8: C7 1.364, C13 1.362
O9: H2 0.964, C5 1.399
F10: C7 1.329
O11: C15 1.192
C13: H1 1.080, O8 1.362, N14 1.267
N14: O4 1.406, C13 1.267
C15: O4 1.362, C5 1.509, O11 1.192
F16: C7 1.311

Double bonds: O11=C15, C13=N14

N14=C13 Z: O4 and O8 on the same side

SMILES: O=C(CO)O/N=C\OC(F)(F)F

Atoms in the order of the SMILES: O11, C15, C5, O9, O4, N14, C13, O8, C7, F16, F10, F6

---

{"atoms": ["C", "O", "H", "C", "H", "C", "H", "C", "C", "H", "S", "H", "C", "H", "O", "O", "H", "H", "C", "H", "H", "H", "H", "H", "C", "H"],
 "positions": [[1.151, 2.482, -1.263], [-0.163, -2.607, 1.881], [-0.6, -2.427, -1.4], [0.287, 2.436, -0.033], [1.346, -0.68, 3.302], [1.089, 1.23, -0.439], [0.606, 3.005, 0.829], [0.688, -0.266, 2.541], [-0.449, -0.781, 0.011], [1.973, 1.01, 0.144], [0.573, -1.517, 1.298], [-0.784, 2.387, -0.178], [-1.227, -1.89, -0.684], [0.654, 2.471, -2.222], [1.885, -1.753, 0.764], [-2.843, -0.234, -1.33], [-0.303, -0.091, 2.952], [-0.34, 0.374, -1.752], [0.367, 0.032, -0.994], [-1.575, -2.639, 0.033], [1.107, 0.642, 2.12], [-2.98, -2.117, -2.01], [1.08, -0.637, -1.48], [2.053, 3.072, -1.224], [-2.441, -1.37, -1.402], [-1.154, -0.134, 0.537]]}

Bonds of each atom but hydrogen, with their lengths:
C1: C4 1.504, C6 1.500, H14 1.080, H24 1.079
O2: S11 1.439
C4: C1 1.504, C6 1.504, H7 1.081, H12 1.082
C6: C1 1.500, C4 1.504, H10 1.082, C19 1.505
C8: H5 1.088, S11 1.767, H17 1.087, H21 1.085
C9: S11 1.801, C13 1.523, C19 1.529, H26 1.092
S11: O2 1.439, C8 1.767, C9 1.801, O15 1.436
C13: H3 1.093, C9 1.523, H20 1.094, C25 1.503
O15: S11 1.436
O16: C25 1.207
C19: C6 1.505, C9 1.529, H18 1.092, H23 1.092
C25: C13 1.503, O16 1.207, H22 1.104

Double bonds: O2=S11, S11=O15, O16=C25

C9 [C@H]: H26, C13, C19 anticlockwise seen from S11

SMILES: CS(=O)(=O)[C@H](CC=O)CC1CC1

Atoms in the order of the SMILES: C8, S11, O15, O2, C9, C13, C25, O16, C19, C6, C4, C1

---

{"atoms": ["C", "O", "H", "O", "H", "H", "H", "S", "H", "C", "C", "O", "H", "H", "C", "H", "C"],
 "positions": [[0.038, -0.347, -0.748], [0.537, 1.873, -0.155], [-1.823, -1.398, 2.917], [1.204, 2.699, -2.542], [-0.02, -1.081, -1.536], [-0.044, 1.157, -3.088], [-0.148, -1.926, 3.21], [-0.814, -2.299, 0.926], [0.077, 1.03, 1.125], [0.456, 0.986, -1.029], [-1.078, -2.157, 2.701], [-0.235, 0.17, 1.536], [1.631, 0.7, -2.776], [-1.441, -3.132, 3.016], [0.821, 1.359, -2.447], [1.129, 3.054, -1.647], [-0.291, -0.688, 0.538]]}

Bonds of each atom but hydrogen, with their lengths:
C1: H5 1.078, C10 1.425, C17 1.371
O2: C10 1.248
O4: C15 1.397, H16 0.966
S8: C11 1.800, C17 1.738
C10: C1 1.425, O2 1.248, C15 1.511
C11: H3 1.085, H7 1.085, S8 1.800, H14 1.087
O12: H9 1.003, C17 1.317
C15: O4 1.397, H6 1.095, C10 1.511, H13 1.095
C17: C1 1.371, S8 1.738, O12 1.317

Double bonds: C1=C17, O2=C10

C17=C1 E: S8 and C10 on opposite sides

SMILES: CS/C(O)=C/C(=O)CO

Atoms in the order of the SMILES: C11, S8, C17, O12, C1, C10, O2, C15, O4

---

{"atoms": ["H", "H", "H", "H", "H", "H", "C", "C", "C", "C", "H", "C", "H", "H", "C", "H", "C", "C", "Si", "O", "H", "H", "H", "H", "H", "C", "C", "C", "H"],
 "positions": [[-1.853, -0.898, 0.331], [0.109, -1.21, -4.788], [1.253, -2.693, -0.073], [0.116, 0.69, 4.759], [-0.341, -2.442, -2.701], [1.132, 0.611, 0.064], [-1.102, 0.683, -1.654], [-0.228, -0.674, -3.912], [-0.483, -1.369, -2.735], [-0.847, 1.378, -2.83], [-0.994, 2.449, -2.863], [-0.927, -0.702, -1.591], [2.512, -0.352, 0.543], [1.87, -0.153, 2.95], [0.088, 0.943, 2.65], [0.754, 2.239, 4.231], [1.465, 0.526, 2.193], [-0.024, 1.501, 4.043], [0.447, -1.675, 0.644], [-0.884, 0.819, 1.933], [0.165, -2.203, 2.001], [-1.006, 1.942, 4.191], [-1.441, 1.21, -0.772], [2.099, 1.418, 2.234], [-1.579, -2.43, -0.503], [1.482, -0.109, 0.807], [-1.158, -1.443, -0.306], [-0.409, 0.704, -3.965], [-0.213, 1.244, -4.88]]}

Bonds of each atom but hydrogen, with their lengths:
C7: C10 1.390, C12 1.397, H23 1.082
C8: H2 1.081, C9 1.390, C28 1.391
C9: H5 1.083, C8 1.390, C12 1.397
C10: C7 1.390, H11 1.082, C28 1.391
C12: C7 1.397, C9 1.397, C27 1.501
C15: C17 1.510, C18 1.505, O20 1.214
C17: H14 1.095, C15 1.510, H24 1.095, C26 1.525
C18: H4 1.091, C15 1.505, H16 1.089, H22 1.087
Si19: H3 1.483, H21 1.483, C26 1.884, C27 1.879
O20: C15 1.214
C26: H6 1.092, H13 1.091, C17 1.525, Si19 1.884
C27: H1 1.089, C12 1.501, Si19 1.879, H25 1.091
C28: C8 1.391, C10 1.391, H29 1.080

Double bond: C15=O20
Aromatic bonds: C7:C10, C7:C12, C8:C9, C8:C28, C9:C12, C10:C28

SMILES: CC(=O)CC[SiH2]Cc1ccccc1

Atoms in the order of the SMILES: C18, C15, O20, C17, C26, Si19, C27, C12, C7, C10, C28, C8, C9

---

{"atoms": ["H", "H", "Br", "S", "C", "C", "H", "O", "H", "C", "H", "H", "H", "C", "O", "C", "C", "H", "H"],
 "positions": [[0.971, 1.036, -1.516], [-1.23, -2.495, -1.617], [-1.186, 2.057, -0.857], [1.346, 0.18, 1.385], [-1.251, -1.486, -1.211], [0.566, 1.497, 2.26], [-0.375, 1.141, 2.67], [1.425, -0.949, 2.263], [1.258, 1.762, 3.056], [-0.484, -1.364, 0.073], [-0.505, -2.078, 0.882], [0.275, -0.959, -2.64], [0.412, 2.334, 1.586], [0.235, -0.236, 0.094], [2.525, 0.704, 0.759], [0.066, 0.555, -1.163], [-0.55, -0.466, -2.121], [-1.199, -0.007, -2.861], [-2.299, -1.225, -1.041]]}

Bonds of each atom but hydrogen, with their lengths:
Br3: C16 1.979
S4: C6 1.763, O8 1.432, C14 1.753, O15 1.434
C5: H2 1.088, C10 1.501, C17 1.536, H19 1.093
C6: S4 1.763, H7 1.086, H9 1.088, H13 1.086
O8: S4 1.432
C10: C5 1.501, H11 1.079, C14 1.338
C14: S4 1.753, C10 1.338, C16 1.495
O15: S4 1.434
C16: H1 1.084, Br3 1.979, C14 1.495, C17 1.530
C17: C5 1.536, H12 1.092, C16 1.530, H18 1.086

Double bonds: S4=O8, S4=O15, C10=C14

SMILES: CS(=O)(=O)C1=CCC[C@H]1Br

Atoms in the order of the SMILES: C6, S4, O8, O15, C14, C10, C5, C17, C16, Br3

---

{"atoms": ["H", "H", "H", "C", "O", "H", "C", "H", "H", "H", "H", "C", "H", "C", "C", "H", "H", "C", "O", "H", "C"],
 "positions": [[-1.641, 0.572, -2.268], [-0.689, 2.002, -1.784], [2.923, -0.603, -1.315], [-0.984, 0.995, -1.511], [1.42, 1.946, -0.454], [-1.285, -1.358, -0.328], [-0.884, -1.151, 2.218], [-2.609, 0.723, 0.058], [0.467, -0.709, -1.906], [-1.567, -0.332, 2.457], [2.333, -0.898, 0.317], [-0.698, -0.491, -0.003], [3.422, 0.484, 0.006], [1.409, 0.75, -0.651], [2.61, -0.117, -0.391], [-0.277, -1.377, 3.089], [-1.471, -2.034, 1.947], [-1.534, 0.801, -0.079], [-0.002, -0.793, 1.175], [-1.12, 1.552, 0.592], [0.174, 0.037, -1.168]]}

Bonds of each atom but hydrogen, with their lengths:
C4: H1 1.088, H2 1.084, C18 1.546, C21 1.542
O5: C14 1.212
C7: H10 1.093, H16 1.085, H17 1.094, O19 1.412
C12: H6 1.096, C18 1.541, O19 1.401, C21 1.548
C14: O5 1.212, C15 1.504, C21 1.517
C15: H3 1.090, H11 1.090, H13 1.085, C14 1.504
C18: C4 1.546, H8 1.086, C12 1.541, H20 1.089
O19: C7 1.412, C12 1.401
C21: C4 1.542, H9 1.089, C12 1.548, C14 1.517

Double bond: O5=C14

SMILES: CO[C@H]1CC[C@H]1C(C)=O

Atoms in the order of the SMILES: C7, O19, C12, C18, C4, C21, C14, C15, O5